Computed bonds broken and formed (gas phase, 298.15 K, bond dissociation enthalpies in kcal/mol, from a machine-learned potential, ±0.4 kcal/mol)

ClC1CS1 + ammonia (N) -> NC1(Cl)CS1 + hydrogen ([H][H])
Broken: C-H in ClC1CS1 99.4, N-H in ammonia (N) 107.2
Formed: C-N in NC1(Cl)CS1 89.4, H-H in hydrogen ([H][H]) 104.1
ΔH = 206.6 - 193.5 = 13.1 kcal/mol